**Calculated bond lengths and angles (isolated molecules, atoms numbered as in the SMILES, hydrogens last)**

**CN(/C=C/[N+](=O)[O-])Cc1ccccc1**

bond,length (Å)
C1-N2,1.447
N2-C3,1.347
C3=C4,1.352
C4-N5,1.428
N5=O6,1.229
N5-O7,1.230
N2-C8,1.452
C8-C9,1.511
C9:C10,1.391
C10:C11,1.392
C11:C12,1.389
C12:C13,1.392
C13:C14,1.389
C14:C9,1.395

angle,value (degrees)
C1-N2-C3,119.4
C1-N2-C8,117.4
C3-N2-C8,119.9
N2-C3-C4,125.8
C3-C4-N5,118.7
C4-N5-O6,116.3
C4-N5-O7,119.7
O6-N5-O7,124.0
N2-C8-C9,113.1
C8-C9-C10,120.4
C8-C9-C14,120.4
C10-C9-C14,119.2
C9-C10-C11,120.6
C10-C11-C12,120.0

**CN(/C=C/[SiH3])CB(O)O**

bond,length (Å)
C1-N2,1.453
N2-C3,1.381
C3=C4,1.349
C4-Si5,1.839
N2-C6,1.458
C6-B7,1.584
B7-O8,1.359
B7-O9,1.359

angle,value (degrees)
C1-N2-C3,115.8
C1-N2-C6,115.6
C3-N2-C6,116.8
N2-C3-C4,127.3
C3-C4-Si5,120.9
N2-C6-B7,112.2
C6-B7-O8,121.4
C6-B7-O9,118.7
O8-B7-O9,119.9

**CN(/C=C\[SiH3])CC(C)(C)C**

bond,length (Å)
C1-N2,1.445
N2-C3,1.361
C3=C4,1.357
C4-Si5,1.843
N2-C6,1.447
C6-C7,1.538
C7-C8,1.526
C7-C9,1.526
C7-C10,1.525

angle,value (degrees)
C1-N2-C3,120.3
C1-N2-C6,119.8
C3-N2-C6,119.9
N2-C3-C4,129.6
C3-C4-Si5,133.9
N2-C6-C7,116.3
C6-C7-C8,110.7
C6-C7-C9,107.2
C6-C7-C10,110.1
C8-C7-C9,109.5
C8-C7-C10,109.5
C9-C7-C10,109.7

**CN(/C=C/[SiH3])CCO**

bond,length (Å)
C1-N2,1.447
N2-C3,1.379
C3=C4,1.349
C4-Si5,1.838
N2-C6,1.457
C6-C7,1.517
C7-O8,1.411

angle,value (degrees)
C1-N2-C3,117.2
C1-N2-C6,115.6
C3-N2-C6,117.7
N2-C3-C4,127.3
C3-C4-Si5,120.6
N2-C6-C7,110.9
C6-C7-O8,111.0

**CN(/C=C\[SiH3])CCc1ccccc1**

bond,length (Å)
C1-N2,1.447
N2-C3,1.364
C3=C4,1.356
C4-Si5,1.846
N2-C6,1.449
C6-C7,1.535
C7-C8,1.502
C8:C9,1.394
C9:C10,1.391
C10:C11,1.391
C11:C12,1.391
C12:C13,1.390
C13:C8,1.395

angle,value (degrees)
C1-N2-C3,120.7
C1-N2-C6,119.2
C3-N2-C6,117.9
N2-C3-C4,129.9
C3-C4-Si5,133.7
N2-C6-C7,114.2
C6-C7-C8,112.3
C7-C8-C9,120.4
C7-C8-C13,120.8
C9-C8-C13,118.7
C8-C9-C10,120.7
C9-C10-C11,120.1
C10-C11-C12,119.7
C11-C12-C13,120.1